# Conformers of O=[N+]([O-])c1cc2c(c([N+](=O)[O-])n1)CCC[C@@H]2C#CCl (calculated, gas phase, atoms numbered as in the SMILES, hydrogens last, ±0.1 kcal/mol)

conformer,shape,relative energy (kcal/mol)
1,O1-N2-C4-C5 -175°; C7-C8-N9-O10 58°,0.00
2,O1-N2-C4-C5 1°; C7-C8-N9-O10 122°,0.14
3,O1-N2-C4-C5 -4°; C7-C8-N9-O10 127°,2.32